# Proton affinities, calculated (gas phase, 298.15 K, from a machine-learned potential, ±2 kJ/mol)

## O=C(C=CCO)CC(F)(F)F

ion formed: atom | proton affinity (kJ/mol)
OCC=CC(=[OH+])CC(F)(F)F: O | 855

## OCCc1ncc(Br)s1

OCCc1[nH+]cc(Br)s1: N | 933

## O=Cc1cc(C(F)(F)F)cc(C(=O)O)n1

O=Cc1cc(C(F)(F)F)cc(C(=O)O)[nH+]1: N | 868
O=Cc1cc(C(F)(F)F)cc(C(O)=[OH+])n1: O | 802
O=C(O)c1cc(C(F)(F)F)cc(C=[OH+])n1: O | 793